**Computed electron affinities of radicals (isolated molecules, 298.15 K, ±1.9 kJ/mol)**

radical,anion,electron affinity (kJ/mol)
COC(=O)[CH]C(=N)N,COC(=O)[CH-]C(=N)N,219.4
COC(=O)CC([NH])=N,COC(=O)CC(=N)[NH-],224.6